Conformers, calculated (gas phase, atoms numbered as in the SMILES, hydrogens last, ±0.4 kJ/mol)

**C=C/C=C/[C@H](O)CC**

conformer	shape	ΔE (kJ/mol)
1	C1-C2-C3-C4 180°; C3-C4-C5-O6 -120°; C4-C5-O6-H15 52°; C4-C5-C7-C8 -66°	0.0
2	C1-C2-C3-C4 -179°; C3-C4-C5-O6 11°; C4-C5-O6-H15 59°; C4-C5-C7-C8 -174°	2.2
3	C1-C2-C3-C4 179°; C3-C4-C5-O6 -123°; C4-C5-O6-H15 53°; C4-C5-C7-C8 60°	3.3
4	C1-C2-C3-C4 -179°; C3-C4-C5-O6 10°; C4-C5-O6-H15 59°; C4-C5-C7-C8 64°	3.4
5	C1-C2-C3-C4 -179°; C3-C4-C5-O6 1°; C4-C5-O6-H15 174°; C4-C5-C7-C8 -176°	5.0

**C[C@H]1C[C@H](N)[C@H](C(F)(F)F)[C@H](S(N)(=O)=O)C1**

conformer	shape	ΔE (kJ/mol)
1	C3-C4-N5-H24 166°; C4-C6-C7-F8 171°; C6-C11-S12-N13 72°; C11-S12-N13-H28 -106°; C1 on C2 equatorial; N5 on C4 axial; C7 on C6 equatorial; S12 on C11 axial; hydrogen bond N5-H···O15 2.02 Å	0.0
2	C3-C4-N5-H24 61°; C4-C6-C7-F8 74°; C6-C11-S12-N13 -91°; C11-S12-N13-H28 79°; C1 on C2 equatorial; N5 on C4 axial; C7 on C6 equatorial; S12 on C11 axial; hydrogen bond N13-H···N5 2.19 Å	1.3
3	C3-C4-N5-H24 -64°; C4-C6-C7-F8 168°; C6-C11-S12-N13 72°; C11-S12-N13-H28 128°; C1 on C2 equatorial; N5 on C4 axial; C7 on C6 equatorial; S12 on C11 axial; hydrogen bond N5-H···O14 2.01 Å	3.7
4	C3-C4-N5-H24 64°; C4-C6-C7-F8 51°; C6-C11-S12-N13 -82°; C11-S12-N13-H28 104°; C1 on C2 axial; N5 on C4 equatorial; C7 on C6 axial; S12 on C11 equatorial	7.4
5	C3-C4-N5-H24 59°; C4-C6-C7-F8 -50°; C6-C11-S12-N13 -91°; C11-S12-N13-H28 101°; C1 on C2 axial; N5 on C4 equatorial; C7 on C6 axial; S12 on C11 equatorial	10.8

**C[C@H]1C[C@H](N)[C@H](C(F)(F)F)[C@@H](S(N)(=O)=O)C1**

conformer	shape	ΔE (kJ/mol)
1	C3-C4-N5-H24 53°; C4-C6-C7-F8 161°; C6-C11-S12-N13 -76°; C11-S12-N13-H28 -125°; C1 on C2 equatorial; N5 on C4 axial; C7 on C6 equatorial; S12 on C11 equatorial	0.0
2	C3-C4-N5-H24 54°; C4-C6-C7-F8 158°; C6-C11-S12-N13 47°; C11-S12-N13-H28 129°; C1 on C2 equatorial; N5 on C4 axial; C7 on C6 equatorial; S12 on C11 equatorial	2.7
3	C3-C4-N5-H24 -68°; C4-C6-C7-F8 40°; C6-C11-S12-N13 -76°; C11-S12-N13-H28 -126°; C1 on C2 equatorial; N5 on C4 axial; C7 on C6 equatorial; S12 on C11 equatorial	4.4
4	C3-C4-N5-H24 173°; C4-C6-C7-F8 -80°; C6-C11-S12-N13 172°; C11-S12-N13-H28 124°; C1 on C2 equatorial; N5 on C4 axial; C7 on C6 equatorial; S12 on C11 equatorial	6.5
5	C3-C4-N5-H24 -50°; C4-C6-C7-F8 -83°; C6-C11-S12-N13 -76°; C11-S12-N13-H28 101°; C1 on C2 equatorial; N5 on C4 axial; C7 on C6 equatorial; S12 on C11 equatorial	9.8

**C[C@H]1C[C@H](N)[C@@H](C(F)(F)F)[C@H](S(N)(=O)=O)C1**

conformer	shape	ΔE (kJ/mol)
1	C3-C4-N5-H24 169°; C4-C6-C7-F8 -55°; C6-C11-S12-N13 62°; C11-S12-N13-H28 -130°	0.0
2	C3-C4-N5-H24 -56°; C4-C6-C7-F8 -175°; C6-C11-S12-N13 172°; C11-S12-N13-H28 -112°	3.9
3	C3-C4-N5-H24 42°; C4-C6-C7-F8 -41°; C6-C11-S12-N13 83°; C11-S12-N13-H28 128°; C1 on C2 axial; N5 on C4 equatorial; C7 on C6 equatorial; S12 on C11 equatorial	5.9
4	C3-C4-N5-H24 171°; C4-C6-C7-F8 -176°; C6-C11-S12-N13 -58°; C11-S12-N13-H28 120°	8.1
5	C3-C4-N5-H24 177°; C4-C6-C7-F8 72°; C6-C11-S12-N13 76°; C11-S12-N13-H28 -106°	11.5

**CCCOB(O)[C@H]1CC[C@H]([C@@H](C)[C@H]2CCNN2C#N)C1**

conformer	shape	ΔE (kJ/mol)
1	C1-C2-C3-O4 -178°; C2-C3-O4-B5 -126°; C3-O4-B5-O6 -1°; O4-B5-O6-H28 179°; O4-B5-C7-C8 -130°	0.0
2	C1-C2-C3-O4 178°; C2-C3-O4-B5 90°; C3-O4-B5-O6 3°; O4-B5-O6-H28 180°; O4-B5-C7-C8 -45°	0.7
3	C1-C2-C3-O4 62°; C2-C3-O4-B5 -175°; C3-O4-B5-O6 -1°; O4-B5-O6-H28 -1°; O4-B5-C7-C8 -116°	6.3

**CCCOB(O)[C@H]1CC[C@@H]([C@H](C)[C@H]2CCNN2C#N)C1**

conformer	shape	ΔE (kJ/mol)
1	C1-C2-C3-O4 -62°; C2-C3-O4-B5 180°; C3-O4-B5-O6 0°; O4-B5-O6-H28 -180°; O4-B5-C7-C8 -69°	0.0
2	C1-C2-C3-O4 66°; C2-C3-O4-B5 -132°; C3-O4-B5-O6 178°; O4-B5-O6-H28 -1°; O4-B5-C7-C8 83°	7.0
3	C1-C2-C3-O4 -178°; C2-C3-O4-B5 -88°; C3-O4-B5-O6 -2°; O4-B5-O6-H28 -179°; O4-B5-C7-C8 -102°	14.5
4	C1-C2-C3-O4 179°; C2-C3-O4-B5 178°; C3-O4-B5-O6 1°; O4-B5-O6-H28 -1°; O4-B5-C7-C8 -51°	21.8